**Calculated reaction enthalpies from bond strengths (isolated molecules, 298.15 K, bond dissociation enthalpies in kcal/mol, ±0.6 kcal/mol)**

N#CCOC(=O)C=CCF + S → FCC=CS + N#CCOC=O
Broken: C-C in N#CCOC(=O)C=CCF 108.6, S-H in S 90.9
Formed: C-S in FCC=CS 87.1, C-H in N#CCOC=O 100.6
ΔH = 199.5 - 187.7 = 11.8 kcal/mol

N#Cc1ccc(COC(=O)C=CF)cc1 + ClCl → Cl + N#Cc1ccc(COC(=O)C=CF)c(Cl)c1
Broken: H-C in N#Cc1ccc(COC(=O)C=CF)cc1 113.5, Cl-Cl in ClCl 57.8
Formed: H-Cl in Cl 103.0, C-Cl in N#Cc1ccc(COC(=O)C=CF)c(Cl)c1 96.4
ΔH = 171.3 - 199.4 = -28.1 kcal/mol